Electron affinities of radicals (computed, gas phase, 298.15 K, machine-learned potential, ±0.6 kcal/mol):

| radical | anion | electron affinity (kcal/mol) |
| --- | --- | --- |
| O=S(=O)([N]CF)c1cccc(Cl)c1 | O=S(=O)([N-]CF)c1cccc(Cl)c1 | 87.2 |
| O=S(=O)([N]CF)c1cccc(F)c1 | O=S(=O)([N-]CF)c1cccc(F)c1 | 86.5 |